Relaxed molecules: computed positions (Å); atoms in the order of the SMILES, hydrogens last

**COC[C@@H]1CN1c1ccc(F)cc1**

atom  x (Å)   y (Å)   z (Å)
C1    -2.183  2.426   2.394
O2    -1.500  1.813   1.325
C3    -2.213  0.706   0.821
C4    -1.385  0.076   -0.248
C5    -1.524  -1.356  -0.613
N6    -0.396  -0.898  0.188
C7    0.883   -0.846  -0.408
C8    1.649   0.313   -0.276
C9    2.938   0.365   -0.789
C10   3.445   -0.753  -1.428
F11   4.693   -0.705  -1.932
C12   2.711   -1.914  -1.571
C13   1.419   -1.957  -1.055
H14   -3.171  2.780   2.082
H15   -1.587  3.272   2.718
H16   -2.307  1.731   3.230
H17   -3.179  1.033   0.417
H18   -2.398  -0.026  1.616
H19   -1.072  0.744   -1.044
H20   -2.235  -1.982  -0.093
H21   -1.330  -1.620  -1.646
H22   1.225   1.166   0.238
H23   3.545   1.252   -0.699
H24   3.144   -2.764  -2.076
H25   0.828   -2.857  -1.150

Bonds of each atom but hydrogen, with their lengths:
C1: O2 1.409, H14 1.095, H15 1.084, H16 1.094
O2: C1 1.409, C3 1.410
C3: O2 1.410, C4 1.492, H17 1.097, H18 1.096
C4: C3 1.492, C5 1.484, N6 1.455, H19 1.085
C5: C4 1.484, N6 1.457, H20 1.081, H21 1.084
N6: C4 1.455, C5 1.457, C7 1.412
C7: N6 1.412, C8 1.396, C13 1.393
C8: C7 1.396, C9 1.388, H22 1.082
C9: C8 1.388, C10 1.384, H23 1.079
C10: C9 1.384, F11 1.347, C12 1.381
F11: C10 1.347
C12: C10 1.381, C13 1.392, H24 1.079
C13: C7 1.393, C12 1.392, H25 1.081

**CC/C(O)=C\C(=O)Cc1ccccc1**

atom  x (Å)   y (Å)   z (Å)
C1    -0.456  3.289   1.750
C2    0.108   3.431   0.336
C3    0.981   2.274   -0.009
O4    2.270   2.510   0.333
C5    0.604   1.102   -0.563
C6    -0.769  0.763   -0.940
O7    -1.748  1.437   -0.665
C8    -0.924  -0.544  -1.706
C9    -0.483  -1.724  -0.877
C10   -1.132  -2.006  0.327
C11   -0.730  -3.081  1.111
C12   0.328   -3.888  0.702
C13   0.980   -3.613  -0.493
C14   0.577   -2.534  -1.275
H15   0.346   3.172   2.478
H16   -1.034  4.171   2.017
H17   -1.110  2.422   1.802
H18   0.718   4.332   0.262
H19   -0.711  3.488   -0.375
H20   2.793   1.721   0.164
H21   1.360   0.349   -0.752
H22   -1.973  -0.630  -1.983
H23   -0.325  -0.493  -2.617
H24   -1.954  -1.378  0.648
H25   -1.243  -3.289  2.040
H26   0.639   -4.724  1.311
H27   1.802   -4.236  -0.818
H28   1.085   -2.325  -2.208

Bonds of each atom but hydrogen, with their lengths:
C1: C2 1.529, H15 1.089, H16 1.088, H17 1.087
C2: C1 1.529, C3 1.490, H18 1.091, H19 1.086
C3: C2 1.490, O4 1.354, C5 1.350
O4: C3 1.354, H20 0.962
C5: C3 1.350, C6 1.464, H21 1.084
C6: C5 1.464, O7 1.220, C8 1.523
O7: C6 1.220
C8: C6 1.523, C9 1.508, H22 1.088, H23 1.091
C9: C8 1.508, C10 1.397, C14 1.392
C10: C9 1.397, C11 1.390, H24 1.083
C11: C10 1.390, C12 1.392, H25 1.081
C12: C11 1.392, C13 1.389, H26 1.080
C13: C12 1.389, C14 1.392, H27 1.081
C14: C9 1.392, C13 1.392, H28 1.083